Geometry and vibrations (computed, isolated molecules, Å, at the energy minimum):

CS(=O)(=O)/C=N/OC(=O)COC(F)(F)F, C5H6F3NO5S

21
CS(=O)(=O)/C=N/OC(=O)COC(F)(F)F
C 2.1887 2.8060 1.2491
S 0.8525 3.5737 0.4052
O 0.1068 4.3784 1.3218
O 1.3197 4.1272 -0.8270
C -0.2097 2.2234 -0.0359
N 0.1451 1.0515 0.2899
O -0.8228 0.1288 -0.1489
C -0.4838 -1.1644 0.1772
O 0.4954 -1.5071 0.7491
C -1.6168 -2.0437 -0.3167
O -1.3497 -3.4058 -0.0493
C -0.7801 -4.0820 -1.0637
F -1.6203 -4.2283 -2.0954
F 0.3036 -3.4695 -1.5424
F -0.4444 -5.2746 -0.6253
H 2.8477 3.6285 1.5202
H 2.6869 2.1140 0.5783
H 1.8126 2.3020 2.1333
H -1.1178 2.4884 -0.5697
H -2.5220 -1.7847 0.2265
H -1.7916 -1.8617 -1.3763

Frequencies (harmonic, cm-1): 16, 26, 42, 52, 72, 91, 105, 179, 189, 196, 216, 263, 272, 319, 358, 416, 434, 447, 490, 502, 544, 558, 619, 633, 680, 704, 757, 866, 874, 918, 939, 975, 980, 990, 1042, 1132, 1155, 1181, 1204, 1244, 1292, 1329, 1338, 1361, 1389, 1419, 1453, 1456, 1491, 1660, 1887, 3069, 3084, 3143, 3152, 3174, 3194
Zero-point energy: 82.3 kcal/mol
Entropy at 298.15 K (vibrations below 60 cm^-1 counted as 60): 531.4 J/(mol K)
Rotational constants (GHz): 1.818, 0.163, 0.161

CS(=O)(=O)/C=N\OC(=O)COC(F)(F)F, C5H6F3NO5S

21
CS(=O)(=O)/C=N\OC(=O)COC(F)(F)F
C -0.2140 -0.2718 -2.2349
S 0.6038 -1.8073 -1.9611
O 1.2426 -2.1989 -3.1796
O -0.2773 -2.6964 -1.2736
C 1.9739 -1.4244 -0.8613
N 1.9466 -0.8899 0.2918
O 0.6337 -0.5072 0.6199
C 0.5172 -0.1457 1.9321
O 1.3589 -0.2436 2.7655
C -0.8957 0.3308 2.2091
O -1.5489 0.9026 1.0789
C -1.2714 2.2021 0.8701
F -1.7316 2.9823 1.8475
F 0.0438 2.4298 0.7813
F -1.8394 2.5631 -0.2632
H 0.5140 0.4591 -2.5769
H -0.9329 -0.4816 -3.0253
H -0.7135 0.0418 -1.3253
H 2.9424 -1.7387 -1.2286
H -1.4944 -0.5318 2.4893
H -0.8578 1.0257 3.0444

Frequencies (harmonic, cm-1): 22, 36, 40, 48, 61, 80, 133, 172, 193, 228, 252, 261, 279, 344, 381, 427, 445, 470, 508, 545, 553, 596, 626, 633, 679, 691, 732, 815, 868, 873, 936, 972, 984, 990, 1046, 1112, 1172, 1200, 1217, 1260, 1288, 1322, 1326, 1356, 1394, 1401, 1454, 1467, 1490, 1651, 1863, 3062, 3098, 3159, 3162, 3198, 3200
Zero-point energy: 82.6 kcal/mol
Entropy at 298.15 K (vibrations below 60 cm^-1 counted as 60): 525.1 J/(mol K)
Rotational constants (GHz): 0.902, 0.332, 0.277

CCc1ccc(S(C)(=O)=O)nc1, C8H11NO2S

23
CCc1ccc(S(C)(=O)=O)nc1
C 3.0372 -1.8072 1.0455
C 2.2449 -0.6716 1.6922
C 1.0091 -0.3432 0.9057
C -0.1746 -1.0565 1.0688
C -1.2772 -0.7488 0.2822
C -1.1266 0.2637 -0.6524
S -2.4741 0.6425 -1.7552
C -2.6005 2.3962 -1.6384
O -3.6531 0.0510 -1.1905
O -2.0734 0.3108 -3.0885
N -0.0184 0.9756 -0.8314
C 1.0206 0.6697 -0.0556
H 2.4324 -2.7111 0.9821
H 3.9316 -2.0345 1.6231
H 3.3402 -1.5377 0.0346
H 2.8719 0.2175 1.7686
H 1.9628 -0.9517 2.7079
H -0.2370 -1.8417 1.8114
H -2.2235 -1.2591 0.3788
H -3.3763 2.6795 -2.3462
H -1.6442 2.8295 -1.9135
H -2.8868 2.6638 -0.6254
H 1.9152 1.2632 -0.2038

Frequencies (harmonic, cm-1): 31, 48, 63, 151, 153, 203, 224, 252, 278, 307, 344, 389, 406, 440, 498, 526, 570, 633, 652, 758, 787, 793, 823, 869, 953, 975, 980, 986, 1000, 1044, 1077, 1093, 1133, 1153, 1199, 1245, 1268, 1302, 1316, 1348, 1362, 1375, 1416, 1422, 1455, 1467, 1494, 1502, 1506, 1516, 1614, 1633, 3041, 3048, 3064, 3089, 3122, 3126, 3164, 3170, 3179, 3186, 3223
Zero-point energy: 115.0 kcal/mol
Entropy at 298.15 K (vibrations below 60 cm^-1 counted as 60): 454.4 J/(mol K)
Rotational constants (GHz): 2.274, 0.423, 0.402

C/N=C(/Cl)CCOC, C5H10ClNO

18
C/N=C(/Cl)CCOC
C -2.3160 1.0188 -0.2847
N -1.7555 0.3267 -1.4408
C -0.5118 0.3235 -1.5891
Cl 0.1324 -0.5602 -2.9685
C 0.5697 0.9533 -0.7572
C 1.3111 -0.0786 0.0703
O 0.3931 -0.6446 0.9776
C 0.9731 -1.6978 1.7139
H -3.3855 0.8355 -0.2625
H -2.1565 2.0957 -0.3610
H -1.8727 0.6599 0.6436
H 1.2754 1.4540 -1.4192
H 0.1288 1.6949 -0.0931
H 2.1348 0.3998 0.6120
H 1.7329 -0.8537 -0.5784
H 1.8309 -1.3470 2.2953
H 1.3022 -2.5033 1.0516
H 0.2134 -2.0772 2.3902

Frequencies (harmonic, cm-1): 44, 74, 81, 101, 193, 228, 250, 262, 324, 386, 436, 452, 643, 679, 855, 939, 1004, 1044, 1082, 1106, 1138, 1165, 1175, 1191, 1221, 1260, 1289, 1365, 1419, 1434, 1473, 1482, 1501, 1503, 1512, 1525, 1531, 1732, 2993, 3001, 3030, 3035, 3059, 3072, 3106, 3127, 3144, 3146
Zero-point energy: 94.1 kcal/mol
Entropy at 298.15 K (vibrations below 60 cm^-1 counted as 60): 414.2 J/(mol K)
Rotational constants (GHz): 2.016, 1.168, 0.884

C/N=C(\Cl)CCOC, C5H10ClNO

18
C/N=C(\Cl)CCOC
C -1.1786 -2.9844 -0.0228
N -1.1242 -1.6756 -0.6441
C -1.1058 -0.6328 0.0427
Cl -1.1589 -0.6519 1.8288
C -1.0703 0.7506 -0.5278
C 0.1170 1.5595 -0.0493
O 1.2911 0.8753 -0.4151
C 2.4403 1.5201 0.0830
H -2.1555 -3.1396 0.4361
H -0.4206 -3.0863 0.7537
H -1.0230 -3.7410 -0.7847
H -1.9865 1.2715 -0.2447
H -1.0421 0.6447 -1.6101
H 0.0920 2.5531 -0.5117
H 0.0789 1.6910 1.0373
H 2.5180 2.5420 -0.3009
H 3.3020 0.9479 -0.2467
H 2.4263 1.5560 1.1764

Frequencies (harmonic, cm-1): 27, 42, 62, 98, 202, 233, 242, 256, 319, 364, 494, 526, 559, 627, 852, 937, 996, 1045, 1098, 1113, 1126, 1174, 1184, 1190, 1218, 1262, 1290, 1372, 1424, 1439, 1463, 1482, 1490, 1501, 1511, 1512, 1529, 1759, 2991, 2997, 3033, 3036, 3052, 3061, 3107, 3130, 3144, 3148
Zero-point energy: 93.9 kcal/mol
Entropy at 298.15 K (vibrations below 60 cm^-1 counted as 60): 418.0 J/(mol K)
Rotational constants (GHz): 2.537, 0.974, 0.894